Bonds broken and formed (computed, isolated molecules, 298.15 K, bond dissociation enthalpies in kJ/mol, machine-learned potential, ±2 kJ/mol)

CC(C=O)C=O + hydrogen sulfide (S) -> CC(S)C=O + formaldehyde (C=O); broken C-C in CC(C=O)C=O 295.8, S-H in hydrogen sulfide (S) 380.5; formed C-S in CC(S)C=O 270.1, C-H in formaldehyde (C=O) 368.5; ΔH 676.3 - 638.6 = 37.7 kJ/mol

c1cc2c(nn1)SCC2 + chloromethane (CCl) -> methane (C) + ClC1Cc2ccnnc2S1; broken H-C in c1cc2c(nn1)SCC2 381.7, C-Cl in chloromethane (CCl) 349.7; formed H-C in methane (C) 438.0, C-Cl in ClC1Cc2ccnnc2S1 311.5; ΔH 731.4 - 749.5 = -18.1 kJ/mol

C=CC(SC=CN(C)C)c1ccccc1 + chlorine (ClCl) -> hydrogen chloride (Cl) + C=CC(SC=CN(C)CCl)c1ccccc1; broken H-C in C=CC(SC=CN(C)C)c1ccccc1 379.7, Cl-Cl in chlorine (ClCl) 242.0; formed H-Cl in hydrogen chloride (Cl) 431.1, C-Cl in C=CC(SC=CN(C)CCl)c1ccccc1 329.3; ΔH 621.7 - 760.4 = -138.7 kJ/mol